## Proton affinities of CNC(=O)NF, computed (isolated molecules, 298.15 K, ±1.8 kJ/mol)

ion formed: atom | proton affinity (kJ/mol)
CNC(=[OH+])NF: O | 833.4